Conformers of FC/C=C\c1cccc(-c2ccco2)c1 (calculated, gas phase, atoms numbered as in the SMILES, hydrogens last, machine-learned potential, ±0.004 eV):

conformer: shape | ΔE (eV)
- 1: F1-C2-C3-C4 94°; C3-C4-C5-C6 144°; C8-C9-C10-C11 179° | 0.000
- 2: F1-C2-C3-C4 145°; C3-C4-C5-C6 -145°; C8-C9-C10-C11 4° | 0.018
- 3: F1-C2-C3-C4 95°; C3-C4-C5-C6 -38°; C8-C9-C10-C11 -1° | 0.022
- 4: F1-C2-C3-C4 95°; C3-C4-C5-C6 -38°; C8-C9-C10-C11 176° | 0.026
- 5: F1-C2-C3-C4 143°; C3-C4-C5-C6 37°; C8-C9-C10-C11 -174° | 0.030